Relaxed molecules: computed positions (Å); atoms in the order of the SMILES, hydrogens last

## CC(=O)CCC(N)=S

Bonds of each atom but hydrogen, with their lengths:
C1: C2 1.504, H9 1.090, H10 1.085, H11 1.090
C2: C1 1.504, O3 1.214, C4 1.513
O3: C2 1.214
C4: C2 1.513, C5 1.526, H12 1.094, H13 1.093
C5: C4 1.526, C6 1.512, H14 1.085, H15 1.091
C6: C5 1.512, N7 1.337, S8 1.650
N7: C6 1.337, H16 1.004, H17 1.009
S8: C6 1.650

atom x y z
C1 -2.320 1.096 -0.041
C2 -1.142 0.225 -0.380
O3 -0.805 0.029 -1.530
C4 -0.413 -0.396 0.791
C5 0.826 -1.203 0.413
C6 2.007 -0.314 0.096
N7 2.064 0.113 -1.170
S8 3.114 0.106 1.245
H9 -3.004 0.567 0.622
H10 -2.833 1.398 -0.948
H11 -1.972 1.979 0.496
H12 -1.135 -1.039 1.302
H13 -0.157 0.389 1.507
H14 1.109 -1.833 1.250
H15 0.596 -1.836 -0.445
H16 2.789 0.758 -1.427
H17 1.275 -0.036 -1.781

## C/N=C(\Cc1ccc(N)cc1)SC

Bonds of each atom but hydrogen, with their lengths:
C1: N2 1.455, H14 1.092, H15 1.087, H16 1.090
N2: C1 1.455, C3 1.270
C3: N2 1.270, C4 1.514, S12 1.761
C4: C3 1.514, C5 1.510, H17 1.092, H18 1.092
C5: C4 1.510, C6 1.394, C11 1.391
C6: C5 1.394, C7 1.388, H19 1.083
C7: C6 1.388, C8 1.397, H20 1.082
C8: C7 1.397, N9 1.398, C10 1.395
N9: C8 1.398, H21 1.007, H22 1.007
C10: C8 1.395, C11 1.389, H23 1.083
C11: C5 1.391, C10 1.389, H24 1.083
S12: C3 1.761, C13 1.794
C13: S12 1.794, H25 1.087, H26 1.087, H27 1.085

atom x y z
C1 -0.490 0.823 2.344
N2 -1.437 1.386 1.393
C3 -1.858 0.648 0.449
C4 -1.487 -0.793 0.169
C5 -0.045 -0.949 -0.251
C6 0.510 -0.128 -1.232
C7 1.830 -0.280 -1.632
C8 2.637 -1.267 -1.061
N9 3.983 -1.381 -1.420
C10 2.089 -2.087 -0.075
C11 0.767 -1.924 0.320
S12 -2.982 1.293 -0.743
C13 -3.163 2.977 -0.153
H14 -0.688 -0.223 2.589
H15 -0.529 1.409 3.259
H16 0.521 0.885 1.940
H17 -2.151 -1.182 -0.606
H18 -1.670 -1.385 1.068
H19 -0.097 0.644 -1.689
H20 2.243 0.373 -2.390
H21 4.372 -2.298 -1.271
H22 4.190 -1.048 -2.347
H23 2.702 -2.850 0.389
H24 0.364 -2.570 1.090
H25 -3.835 3.475 -0.848
H26 -2.196 3.473 -0.138
H27 -3.582 2.980 0.848

## O=[N+]([O-])C1C=CC=CC=C1

Bonds of each atom but hydrogen, with their lengths:
O1: N2 1.221
N2: O1 1.221, O3 1.219, C4 1.496
O3: N2 1.219
C4: N2 1.496, C5 1.496, C10 1.497, H11 1.089
C5: C4 1.496, C6 1.343, H12 1.082
C6: C5 1.343, C7 1.446, H13 1.082
C7: C6 1.446, C8 1.359, H14 1.083
C8: C7 1.359, C9 1.446, H15 1.083
C9: C8 1.446, C10 1.344, H16 1.082
C10: C4 1.497, C9 1.344, H17 1.081

atom x y z
O1 0.473 -1.356 2.763
N2 -0.545 -0.937 2.234
O3 -1.660 -0.963 2.725
C4 -0.403 -0.337 0.871
C5 0.511 0.847 0.918
C6 0.580 1.664 -0.146
C7 -0.059 1.413 -1.419
C8 -0.250 0.190 -1.979
C9 0.153 -1.072 -1.399
C10 0.171 -1.339 -0.082
H11 -1.407 -0.042 0.568
H12 1.098 1.015 1.811
H13 1.171 2.567 -0.064
H14 -0.286 2.279 -2.029
H15 -0.617 0.162 -2.998
H16 0.482 -1.842 -2.084
H17 0.589 -2.254 0.314